# Computed bond dissociation enthalpies (isolated molecules, 298.15 K, some bonds left out, machine-learned potential, ±0.6 kcal/mol)

## C#Cc1cc2cccc(OC)c2[nH]1

{"bond": "C-C", "radicals_formed": "[C]#C + COc1cccc2c[c][nH]c12", "bond_dissociation_enthalpy_kcal_per_mol": 147.0}
{"bond": "C-H", "radicals_formed": "[C]#Cc1cc2cccc(OC)c2[nH]1 + [H] (hydrogen atom)", "bond_dissociation_enthalpy_kcal_per_mol": 123.1}
{"bond": "C-H", "radicals_formed": "C#Cc1[c]c2cccc(OC)c2[nH]1 + [H] (hydrogen atom)", "bond_dissociation_enthalpy_kcal_per_mol": 120.5}
{"bond": "C-H", "radicals_formed": "C#Cc1cc2[c]ccc(OC)c2[nH]1 + [H] (hydrogen atom)", "bond_dissociation_enthalpy_kcal_per_mol": 114.2}
{"bond": "C-H", "radicals_formed": "C#Cc1cc2cc[c]c(OC)c2[nH]1 + [H] (hydrogen atom)", "bond_dissociation_enthalpy_kcal_per_mol": 113.3}
{"bond": "C-H", "radicals_formed": "C#Cc1cc2c[c]cc(OC)c2[nH]1 + [H] (hydrogen atom)", "bond_dissociation_enthalpy_kcal_per_mol": 112.8}
{"bond": "C-O", "radicals_formed": "C#Cc1cc2ccc[c]c2[nH]1 + C[O] (methoxy radical)", "bond_dissociation_enthalpy_kcal_per_mol": 103.0}
{"bond": "C-H", "radicals_formed": "C#Cc1cc2cccc(O[CH2])c2[nH]1 + [H] (hydrogen atom)", "bond_dissociation_enthalpy_kcal_per_mol": 98.0}
{"bond": "N-H", "radicals_formed": "C#CC1=Cc2cccc(OC)c2[N]1 + [H] (hydrogen atom)", "bond_dissociation_enthalpy_kcal_per_mol": 91.5}
{"bond": "C-O", "radicals_formed": "C#Cc1cc2cccc([O])c2[nH]1 + [CH3] (methyl radical)", "bond_dissociation_enthalpy_kcal_per_mol": 58.2}

## C#Cc1cc2cccc(S)c2[nH]1

{"bond": "C-C", "radicals_formed": "[C]#C + Sc1cccc2c[c][nH]c12", "bond_dissociation_enthalpy_kcal_per_mol": 146.9}
{"bond": "C-H", "radicals_formed": "[C]#Cc1cc2cccc(S)c2[nH]1 + [H] (hydrogen atom)", "bond_dissociation_enthalpy_kcal_per_mol": 124.1}
{"bond": "C-H", "radicals_formed": "C#Cc1[c]c2cccc(S)c2[nH]1 + [H] (hydrogen atom)", "bond_dissociation_enthalpy_kcal_per_mol": 120.5}
{"bond": "C-H", "radicals_formed": "C#Cc1cc2cc[c]c(S)c2[nH]1 + [H] (hydrogen atom)", "bond_dissociation_enthalpy_kcal_per_mol": 113.9}
{"bond": "C-H", "radicals_formed": "C#Cc1cc2[c]ccc(S)c2[nH]1 + [H] (hydrogen atom)", "bond_dissociation_enthalpy_kcal_per_mol": 113.4}
{"bond": "C-H", "radicals_formed": "C#Cc1cc2c[c]cc(S)c2[nH]1 + [H] (hydrogen atom)", "bond_dissociation_enthalpy_kcal_per_mol": 113.2}
{"bond": "N-H", "radicals_formed": "C#CC1=Cc2cccc(S)c2[N]1 + [H] (hydrogen atom)", "bond_dissociation_enthalpy_kcal_per_mol": 91.3}
{"bond": "C-S", "radicals_formed": "C#Cc1cc2ccc[c]c2[nH]1 + [SH] (sulfanyl radical)", "bond_dissociation_enthalpy_kcal_per_mol": 90.2}
{"bond": "S-H", "radicals_formed": "C#Cc1cc2cccc([S])c2[nH]1 + [H] (hydrogen atom)", "bond_dissociation_enthalpy_kcal_per_mol": 76.5}

## C#Cc1cc2cccc(SC)c2[nH]1

{"bond": "C-C", "radicals_formed": "[C]#C + CSc1cccc2c[c][nH]c12", "bond_dissociation_enthalpy_kcal_per_mol": 146.9}
{"bond": "C-H", "radicals_formed": "[C]#Cc1cc2cccc(SC)c2[nH]1 + [H] (hydrogen atom)", "bond_dissociation_enthalpy_kcal_per_mol": 123.8}
{"bond": "C-H", "radicals_formed": "C#Cc1[c]c2cccc(SC)c2[nH]1 + [H] (hydrogen atom)", "bond_dissociation_enthalpy_kcal_per_mol": 120.4}
{"bond": "C-H", "radicals_formed": "C#Cc1cc2cc[c]c(SC)c2[nH]1 + [H] (hydrogen atom)", "bond_dissociation_enthalpy_kcal_per_mol": 113.8}
{"bond": "C-H", "radicals_formed": "C#Cc1cc2[c]ccc(SC)c2[nH]1 + [H] (hydrogen atom)", "bond_dissociation_enthalpy_kcal_per_mol": 113.4}
{"bond": "C-H", "radicals_formed": "C#Cc1cc2c[c]cc(SC)c2[nH]1 + [H] (hydrogen atom)", "bond_dissociation_enthalpy_kcal_per_mol": 113.0}
{"bond": "C-H", "radicals_formed": "C#Cc1cc2cccc(S[CH2])c2[nH]1 + [H] (hydrogen atom)", "bond_dissociation_enthalpy_kcal_per_mol": 93.9}
{"bond": "N-H", "radicals_formed": "C#CC1=Cc2cccc(SC)c2[N]1 + [H] (hydrogen atom)", "bond_dissociation_enthalpy_kcal_per_mol": 92.6}
{"bond": "C-S", "radicals_formed": "C#Cc1cc2ccc[c]c2[nH]1 + C[S]", "bond_dissociation_enthalpy_kcal_per_mol": 88.8}
{"bond": "C-S", "radicals_formed": "C#Cc1cc2cccc([S])c2[nH]1 + [CH3] (methyl radical)", "bond_dissociation_enthalpy_kcal_per_mol": 63.3}

## C#Cc1cccc2cc(-c3ccccc3)[nH]c12

{"bond": "C-C", "radicals_formed": "[C]#C + [c]1cccc2cc(-c3ccccc3)[nH]c12", "bond_dissociation_enthalpy_kcal_per_mol": 142.6}
{"bond": "C-C", "radicals_formed": "C#Cc1cccc2c[c][nH]c12 + [c]1ccccc1 (phenyl radical)", "bond_dissociation_enthalpy_kcal_per_mol": 126.4}
{"bond": "C-H", "radicals_formed": "[C]#Cc1cccc2cc(-c3ccccc3)[nH]c12 + [H] (hydrogen atom)", "bond_dissociation_enthalpy_kcal_per_mol": 126.0}
{"bond": "C-H", "radicals_formed": "C#Cc1cccc2[c]c(-c3ccccc3)[nH]c12 + [H] (hydrogen atom)", "bond_dissociation_enthalpy_kcal_per_mol": 119.7}
{"bond": "C-H", "radicals_formed": "C#Cc1[c]ccc2cc(-c3ccccc3)[nH]c12 + [H] (hydrogen atom)", "bond_dissociation_enthalpy_kcal_per_mol": 114.3}
{"bond": "C-H", "radicals_formed": "C#Cc1cc[c]c2cc(-c3ccccc3)[nH]c12 + [H] (hydrogen atom)", "bond_dissociation_enthalpy_kcal_per_mol": 113.3}
{"bond": "C-H", "radicals_formed": "C#Cc1c[c]cc2cc(-c3ccccc3)[nH]c12 + [H] (hydrogen atom)", "bond_dissociation_enthalpy_kcal_per_mol": 113.2}
{"bond": "C-H", "radicals_formed": "C#Cc1cccc2cc(-c3cc[c]cc3)[nH]c12 + [H] (hydrogen atom)", "bond_dissociation_enthalpy_kcal_per_mol": 113.1}
{"bond": "C-H", "radicals_formed": "C#Cc1cccc2cc(-c3c[c]ccc3)[nH]c12 + [H] (hydrogen atom)", "bond_dissociation_enthalpy_kcal_per_mol": 112.7}
{"bond": "C-H", "radicals_formed": "C#Cc1cccc2cc(-c3[c]cccc3)[nH]c12 + [H] (hydrogen atom)", "bond_dissociation_enthalpy_kcal_per_mol": 111.7}
{"bond": "N-H", "radicals_formed": "C#Cc1cccc2c1[N]C(c1ccccc1)=C2 + [H] (hydrogen atom)", "bond_dissociation_enthalpy_kcal_per_mol": 93.2}

## C#Cc1cccc2cc(C(C)C)[nH]c12

{"bond": "C-C", "radicals_formed": "[C]#C + CC(C)c1cc2ccc[c]c2[nH]1", "bond_dissociation_enthalpy_kcal_per_mol": 142.5}
{"bond": "C-H", "radicals_formed": "[C]#Cc1cccc2cc(C(C)C)[nH]c12 + [H] (hydrogen atom)", "bond_dissociation_enthalpy_kcal_per_mol": 125.5}
{"bond": "C-H", "radicals_formed": "C#Cc1cccc2[c]c(C(C)C)[nH]c12 + [H] (hydrogen atom)", "bond_dissociation_enthalpy_kcal_per_mol": 119.8}
{"bond": "C-H", "radicals_formed": "C#Cc1[c]ccc2cc(C(C)C)[nH]c12 + [H] (hydrogen atom)", "bond_dissociation_enthalpy_kcal_per_mol": 114.2}
{"bond": "C-H", "radicals_formed": "C#Cc1c[c]cc2cc(C(C)C)[nH]c12 + [H] (hydrogen atom)", "bond_dissociation_enthalpy_kcal_per_mol": 113.1}
{"bond": "C-H", "radicals_formed": "C#Cc1cc[c]c2cc(C(C)C)[nH]c12 + [H] (hydrogen atom)", "bond_dissociation_enthalpy_kcal_per_mol": 113.1}
{"bond": "C-C", "radicals_formed": "C#Cc1cccc2c[c][nH]c12 + C[CH]C (isopropyl radical)", "bond_dissociation_enthalpy_kcal_per_mol": 109.2}
{"bond": "C-H", "radicals_formed": "C#Cc1cccc2cc(C([CH2])C)[nH]c12 + [H] (hydrogen atom)", "bond_dissociation_enthalpy_kcal_per_mol": 101.6}
{"bond": "N-H", "radicals_formed": "C#Cc1cccc2c1[N]C(C(C)C)=C2 + [H] (hydrogen atom)", "bond_dissociation_enthalpy_kcal_per_mol": 93.9}
{"bond": "C-H", "radicals_formed": "C#Cc1cccc2cc([C](C)C)[nH]c12 + [H] (hydrogen atom)", "bond_dissociation_enthalpy_kcal_per_mol": 83.3}
{"bond": "C-C", "radicals_formed": "C#Cc1cccc2cc([CH]C)[nH]c12 + [CH3] (methyl radical)", "bond_dissociation_enthalpy_kcal_per_mol": 74.1}

## C#Cc1cccc2cc(C(F)(F)F)[nH]c12

{"bond": "C-C", "radicals_formed": "[C]#C + FC(F)(F)c1cc2ccc[c]c2[nH]1", "bond_dissociation_enthalpy_kcal_per_mol": 142.5}
{"bond": "C-H", "radicals_formed": "C#Cc1cccc2[c]c(C(F)(F)F)[nH]c12 + [H] (hydrogen atom)", "bond_dissociation_enthalpy_kcal_per_mol": 121.0}
{"bond": "C-F", "radicals_formed": "C#Cc1cccc2cc([C](F)F)[nH]c12 + [F] (fluorine atom)", "bond_dissociation_enthalpy_kcal_per_mol": 118.2}
{"bond": "C-C", "radicals_formed": "C#Cc1cccc2c[c][nH]c12 + F[C](F)F", "bond_dissociation_enthalpy_kcal_per_mol": 115.9}
{"bond": "C-H", "radicals_formed": "C#Cc1[c]ccc2cc(C(F)(F)F)[nH]c12 + [H] (hydrogen atom)", "bond_dissociation_enthalpy_kcal_per_mol": 114.4}
{"bond": "C-H", "radicals_formed": "C#Cc1cc[c]c2cc(C(F)(F)F)[nH]c12 + [H] (hydrogen atom)", "bond_dissociation_enthalpy_kcal_per_mol": 113.7}
{"bond": "C-H", "radicals_formed": "C#Cc1c[c]cc2cc(C(F)(F)F)[nH]c12 + [H] (hydrogen atom)", "bond_dissociation_enthalpy_kcal_per_mol": 113.5}
{"bond": "N-H", "radicals_formed": "C#Cc1cccc2c1[N]C(C(F)(F)F)=C2 + [H] (hydrogen atom)", "bond_dissociation_enthalpy_kcal_per_mol": 95.8}

## C#Cc1cccc2cc(C(N)=O)[nH]c12

{"bond": "C-H", "radicals_formed": "C#Cc1cccc2[c]c(C(N)=O)[nH]c12 + [H] (hydrogen atom)", "bond_dissociation_enthalpy_kcal_per_mol": 119.2}
{"bond": "C-H", "radicals_formed": "C#Cc1c[c]cc2cc(C(N)=O)[nH]c12 + [H] (hydrogen atom)", "bond_dissociation_enthalpy_kcal_per_mol": 113.3}
{"bond": "C-C", "radicals_formed": "C#Cc1cccc2c[c][nH]c12 + N[C]=O", "bond_dissociation_enthalpy_kcal_per_mol": 110.6}
{"bond": "C-N", "radicals_formed": "C#Cc1cccc2cc([C]=O)[nH]c12 + [NH2] (amino radical)", "bond_dissociation_enthalpy_kcal_per_mol": 100.2}
{"bond": "N-H", "radicals_formed": "C#Cc1cccc2c1[N]C(C(N)=O)=C2 + [H] (hydrogen atom)", "bond_dissociation_enthalpy_kcal_per_mol": 93.9}

## C#Cc1cccc2cc(C3CC3)[nH]c12

{"bond": "C-C", "radicals_formed": "[C]#C + [c]1cccc2cc(C3CC3)[nH]c12", "bond_dissociation_enthalpy_kcal_per_mol": 142.5}
{"bond": "C-H", "radicals_formed": "[C]#Cc1cccc2cc(C3CC3)[nH]c12 + [H] (hydrogen atom)", "bond_dissociation_enthalpy_kcal_per_mol": 125.7}
{"bond": "C-C", "radicals_formed": "C#Cc1cccc2c[c][nH]c12 + [CH]1CC1", "bond_dissociation_enthalpy_kcal_per_mol": 120.5}
{"bond": "C-H", "radicals_formed": "C#Cc1cccc2[c]c(C3CC3)[nH]c12 + [H] (hydrogen atom)", "bond_dissociation_enthalpy_kcal_per_mol": 119.8}
{"bond": "C-H", "radicals_formed": "C#Cc1[c]ccc2cc(C3CC3)[nH]c12 + [H] (hydrogen atom)", "bond_dissociation_enthalpy_kcal_per_mol": 114.2}
{"bond": "C-H", "radicals_formed": "C#Cc1c[c]cc2cc(C3CC3)[nH]c12 + [H] (hydrogen atom)", "bond_dissociation_enthalpy_kcal_per_mol": 113.2}
{"bond": "C-H", "radicals_formed": "C#Cc1cc[c]c2cc(C3CC3)[nH]c12 + [H] (hydrogen atom)", "bond_dissociation_enthalpy_kcal_per_mol": 113.2}
{"bond": "C-H", "radicals_formed": "C#Cc1cccc2cc(C3[CH]C3)[nH]c12 + [H] (hydrogen atom)", "bond_dissociation_enthalpy_kcal_per_mol": 108.8}
{"bond": "C-H", "radicals_formed": "C#Cc1cccc2cc([C]3CC3)[nH]c12 + [H] (hydrogen atom)", "bond_dissociation_enthalpy_kcal_per_mol": 95.5}
{"bond": "N-H", "radicals_formed": "C#Cc1cccc2c1[N]C(C1CC1)=C2 + [H] (hydrogen atom)", "bond_dissociation_enthalpy_kcal_per_mol": 92.1}